Computed conformers (isolated molecules, atoms numbered as in the SMILES, hydrogens last, machine-learned potential, ±0.1 kcal/mol):

**CS(=O)(=O)[C@@H]1C[C@@H](O)[C@@]1(F)CC(=O)[C@H]1CCC[C@H]2CCC[C@H]21**

conformer: shape | ΔE (kcal/mol)
- 1: C1-S2-C5-C6 46°; C6-C7-O8-H30 169°; C7-C9-C11-C12 -61°; C9-C11-C12-O13 61°; C11-C12-C14-C15 168°; C12 on C14 equatorial; C19 on C18 equatorial; C21 on C22 axial; hydrogen bond O8-H···O13 2.02 Å | 0.00
- 2: C1-S2-C5-C6 -72°; C6-C7-O8-H30 155°; C7-C9-C11-C12 -80°; C9-C11-C12-O13 44°; C11-C12-C14-C15 173°; C12 on C14 equatorial; C19 on C18 equatorial; C21 on C22 axial; hydrogen bond O8-H···O13 1.89 Å | 1.96
- 3: C1-S2-C5-C6 168°; C6-C7-O8-H30 38°; C7-C9-C11-C12 170°; C9-C11-C12-O13 -18°; C11-C12-C14-C15 43°; C12 on C14 equatorial; C19 on C18 equatorial; C21 on C22 axial | 2.73
- 4: C1-S2-C5-C6 -85°; C6-C7-O8-H30 168°; C7-C9-C11-C12 -61°; C9-C11-C12-O13 68°; C11-C12-C14-C15 18°; C12 on C14 equatorial; C19 on C18 equatorial; C21 on C22 axial; hydrogen bond O8-H···O13 2.00 Å | 3.20
- 5: C1-S2-C5-C6 55°; C6-C7-O8-H30 162°; C7-C9-C11-C12 -72°; C9-C11-C12-O13 19°; C11-C12-C14-C15 16°; C12 on C14 equatorial; C19 on C18 equatorial; C21 on C22 axial; hydrogen bond O8-H···O13 1.97 Å | 3.66

**CS(=O)(=O)[C@@H]1C[C@@H](O)[C@]1(F)CC(=O)[C@@H]1CCC[C@H]2CCC[C@@H]21**

- 1: C1-S2-C5-C6 -67°; C6-C7-O8-H30 174°; C7-C9-C11-C12 15°; C9-C11-C12-O13 38°; C11-C12-C14-C15 -65°; C12 on C14 axial; C19 on C18 equatorial; C21 on C22 equatorial; hydrogen bond O8-H···O13 2.14 Å | 0.00
- 2: C1-S2-C5-C6 -71°; C6-C7-O8-H30 161°; C7-C9-C11-C12 54°; C9-C11-C12-O13 -2°; C11-C12-C14-C15 -142°; hydrogen bond O8-H···O13 2.01 Å | 1.13
- 3: C1-S2-C5-C6 178°; C6-C7-O8-H30 59°; C7-C9-C11-C12 52°; C9-C11-C12-O13 -94°; C11-C12-C14-C15 -139°; C12 on C14 axial; C19 on C18 equatorial; C21 on C22 equatorial | 1.42
- 4: C1-S2-C5-C6 34°; C6-C7-O8-H30 157°; C7-C9-C11-C12 73°; C9-C11-C12-O13 -25°; C11-C12-C14-C15 -84°; C12 on C14 axial; C19 on C18 equatorial; C21 on C22 equatorial | 2.56
- 5: C1-S2-C5-C6 -179°; C6-C7-O8-H30 166°; C7-C9-C11-C12 59°; C9-C11-C12-O13 -18°; C11-C12-C14-C15 42°; hydrogen bond O8-H···O13 2.01 Å | 4.28